Conformers (computed, isolated molecules, atoms numbered as in the SMILES, hydrogens last, from a machine-learned potential, ±0.4 kJ/mol):

**C#Cn1nnnc1NC[C@@]1(Cl)C[C@H](S(C)(=O)=O)CN1**

conformer  shape                                                                                                          energy above the lowest (kJ/mol)
1          N6-C7-N8-C9 21°; C7-N8-C9-C10 91°; N8-C9-C10-Cl11 176°; C12-C13-S14-C15 67°                                    0.0
2          N6-C7-N8-C9 -15°; C7-N8-C9-C10 165°; N8-C9-C10-Cl11 178°; C12-C13-S14-C15 -59°                                 2.5
3          N6-C7-N8-C9 13°; C7-N8-C9-C10 83°; N8-C9-C10-Cl11 62°; C12-C13-S14-C15 -58°; hydrogen bond N19-H···N6 2.28 Å   10.5
4          N6-C7-N8-C9 12°; C7-N8-C9-C10 83°; N8-C9-C10-Cl11 62°; C12-C13-S14-C15 -177°; hydrogen bond N19-H···N6 2.23 Å  12.1

**CC(C)(C)c1cc(C(=O)Cc2cnncn2)cs1**

conformer  shape                                                                      energy above the lowest (kJ/mol)
1          C1-C2-C5-C6 122°; C6-C7-C8-O9 -3°; C7-C8-C10-C11 79°; C8-C10-C11-C12 69°   0.0
2          C1-C2-C5-C6 121°; C6-C7-C8-O9 177°; C7-C8-C10-C11 78°; C8-C10-C11-C12 66°  3.3
3          C1-C2-C5-C6 -113°; C6-C7-C8-O9 0°; C7-C8-C10-C11 172°; C8-C10-C11-C12 63°  4.0
4          C1-C2-C5-C6 116°; C6-C7-C8-O9 -2°; C7-C8-C10-C11 164°; C8-C10-C11-C12 67°  4.0

**CC(=O)Cc1cccc(CF)c1**

conformer  shape                                                    energy above the lowest (kJ/mol)
1          C1-C2-C4-C5 78°; C2-C4-C5-C6 -114°; C8-C9-C10-F11 3°     0.0
2          C1-C2-C4-C5 78°; C2-C4-C5-C6 -108°; C8-C9-C10-F11 -10°   0.1
3          C1-C2-C4-C5 75°; C2-C4-C5-C6 -112°; C8-C9-C10-F11 -14°   0.1
4          C1-C2-C4-C5 -56°; C2-C4-C5-C6 109°; C8-C9-C10-F11 -178°  2.1
5          C1-C2-C4-C5 175°; C2-C4-C5-C6 81°; C8-C9-C10-F11 170°    4.6

**C[C@@H](C1CCCCC1)[C@@H]1N[C@@H]2OCN[C@H]2S1**

conformer  shape                                                     energy above the lowest (kJ/mol)
1          C1-C2-C3-C4 168°; C1-C2-C9-N10 54°; C2 on C3 equatorial   0.0
2          C1-C2-C3-C4 78°; C1-C2-C9-N10 180°; C2 on C3 equatorial   2.4
3          C1-C2-C3-C4 73°; C1-C2-C9-N10 74°; C2 on C3 equatorial    4.3
4          C1-C2-C3-C4 -90°; C1-C2-C9-N10 -73°; C2 on C3 equatorial  5.6
5          C1-C2-C3-C4 84°; C1-C2-C9-N10 -53°; C2 on C3 equatorial   17.8

**C[C@@H](C1CCCCC1)[C@H]1N[C@@H]2OCN[C@@H]2S1**

conformer  shape                                                     energy above the lowest (kJ/mol)
1          C1-C2-C3-C4 -57°; C1-C2-C9-N10 -56°; C2 on C3 equatorial  0.0
2          C1-C2-C3-C4 43°; C1-C2-C9-N10 -51°; C2 on C3 equatorial   3.7
3          C1-C2-C3-C4 -72°; C1-C2-C9-N10 43°; C2 on C3 equatorial   5.2
4          C1-C2-C3-C4 -59°; C1-C2-C9-N10 160°; C2 on C3 equatorial  7.0
5          C1-C2-C3-C4 -73°; C1-C2-C9-N10 43°; C2 on C3 equatorial   9.4

**CC(=O)Cc1ccnc(CF)n1**

conformer  shape                                                   energy above the lowest (kJ/mol)
1          C1-C2-C4-C5 81°; C2-C4-C5-C6 88°; N8-C9-C10-F11 -135°   0.0
2          C1-C2-C4-C5 84°; C2-C4-C5-C6 87°; N8-C9-C10-F11 -115°   0.1
3          C1-C2-C4-C5 86°; C2-C4-C5-C6 84°; N8-C9-C10-F11 108°    1.4
4          C1-C2-C4-C5 158°; C2-C4-C5-C6 65°; N8-C9-C10-F11 -104°  3.7
5          C1-C2-C4-C5 -138°; C2-C4-C5-C6 -69°; N8-C9-C10-F11 97°  4.1